Conformers, calculated (gas phase, atoms numbered as in the SMILES, hydrogens last, ±0.4 kJ/mol)

**C=C[C@@H](C[C@H](C=C)c1cccs1)C(N)=O**

conformer: shape | relative energy (kJ/mol)
- 1: C1-C2-C3-C4 118°; C2-C3-C4-C5 -176°; C3-C4-C5-C6 177°; C4-C5-C6-C7 114°; C4-C5-C8-C9 -115° | 0.00
- 2: C1-C2-C3-C4 123°; C2-C3-C4-C5 -66°; C3-C4-C5-C6 -64°; C4-C5-C6-C7 118°; C4-C5-C8-C9 6° | 1.85
- 3: C1-C2-C3-C4 117°; C2-C3-C4-C5 -175°; C3-C4-C5-C6 180°; C4-C5-C6-C7 -2°; C4-C5-C8-C9 71° | 3.01
- 4: C1-C2-C3-C4 -9°; C2-C3-C4-C5 -171°; C3-C4-C5-C6 -174°; C4-C5-C6-C7 114°; C4-C5-C8-C9 -106° | 3.79
- 5: C1-C2-C3-C4 -5°; C2-C3-C4-C5 -176°; C3-C4-C5-C6 -179°; C4-C5-C6-C7 113°; C4-C5-C8-C9 61° | 7.39

**C=C[C@H](C[C@H](C=C)C(N)=O)c1cccs1**

- 1: C1-C2-C3-C4 -116°; C2-C3-C4-C5 178°; C3-C4-C5-C6 -62°; C4-C5-C6-C7 122°; C4-C5-C8-N9 162° | 0.00
- 2: C1-C2-C3-C4 11°; C2-C3-C4-C5 71°; C3-C4-C5-C6 -164°; C4-C5-C6-C7 121°; C4-C5-C8-N9 -179° | 5.04
- 3: C1-C2-C3-C4 -107°; C2-C3-C4-C5 67°; C3-C4-C5-C6 -172°; C4-C5-C6-C7 -8°; C4-C5-C8-N9 85° | 7.73
- 4: C1-C2-C3-C4 -112°; C2-C3-C4-C5 178°; C3-C4-C5-C6 76°; C4-C5-C6-C7 116°; C4-C5-C8-N9 156° | 8.53
- 5: C1-C2-C3-C4 127°; C2-C3-C4-C5 -50°; C3-C4-C5-C6 -153°; C4-C5-C6-C7 120°; C4-C5-C8-N9 -158° | 11.96